## Computed tautomers (gas phase, 298.15 K, ±0.4 kcal/mol)

| tautomer A | tautomer B | ΔH (A to B) (kcal/mol) | ΔG (A to B) (kcal/mol) | B at equilibrium (%) |
| --- | --- | --- | --- | --- |
| NC(=O)CC(=O)C(O)CO | NC(=O)CC(O)C(O)=CO | 6.6 | 6.5 | <1 |
| NC(=O)CC(=O)C(O)CO | N=C(O)CC(O)C(O)C=O | 14.7 | 14.6 | <1 |
| NC(=O)CC(=O)C(O)CO | NC(O)=CC(O)=C(O)CO | 27.6 | 27.7 | <1 |
| NC(=O)CC(=O)C(O)CO | NC(=O)CC(O)C(O)C=O | 0.9 | 0.4 | 35 |
| NC(=O)CC(=O)CO | N=C(O)CC(O)=CO | 21.1 | 21.7 | <1 |
| NC(=O)CC(=O)CO | N=C(O)CC(=O)CO | 13.2 | 13.6 | <1 |
| NC(=O)CC(=O)CO | NC(O)=CC(=O)CO | 3.5 | 3.9 | <1 |
| NC(=O)CC(=O)CO | NC(=O)C=C(O)CO | 1.2 | 1.2 | 12 |